Heats of reaction, computed (isolated molecules, 298.15 K, ±0.4 to 1 kcal/mol)

reaction: type; heat of reaction (kcal/mol)
COC(Cl)CCS(C)(=O)=O + chlorine, ClCl → COC(Cl)CC(Cl)S(C)(=O)=O + hydrogen chloride, Cl: chlorination of a saturated carbon; -25.6
COC(Cl)CCS(C)(=O)=O + water, O → COC(O)CCS(C)(=O)=O + hydrogen chloride, Cl: exchange of chlorine for hydroxyl; -0.4
N#Cc1cnccc1CN + methane, C → methylamine, CN + Cc1ccncc1C#N: exchange of groups with methane; 3.5
N#Cc1cnccc1CN + nitric acid, O[N+](=O)[O-] → N#Cc1cnc([N+](=O)[O-])cc1CN + water, O: nitration of the aromatic ring with nitric acid; -26.4
CSCC(=O)C=C(O)CCl + water, O → CSCC(=O)CC(O)(O)CCl: addition of water to the C=C bond; -7.5
CSCC(=O)C=C(O)CCl + 1,3-butadiene, C=CC=C → CSCC(=O)C1CC=CCC1(O)CCl: Diels-Alder reaction with 1,3-butadiene; -30.7
NCCC(=O)Nc1cccc(S)c1 + water, O → NCCC(=O)O + Nc1cccc(S)c1: hydrolysis of the C(=O)-N bond; 3.8
NCCC(=O)Nc1cccc(S)c1 + methane, C → CCC(=O)Nc1cccc(S)c1 + methylamine, CN: exchange of groups with methane; 7.9
CC(=O)OC(COC(F)(F)F)c1ccc(C)cc1 + water, O → acetic acid, CC(=O)O + Cc1ccc(C(O)COC(F)(F)F)cc1: hydrolysis of the C(=O)-O bond; 2.0
CC(=O)OC(COC(F)(F)F)c1ccc(C)cc1 + methane, C → ethane, CC + Cc1ccc(C(COC(F)(F)F)OC=O)cc1: exchange of groups with methane; 10.4
CCc1cnccc1S(C)(=O)=O + chlorine, ClCl → CCc1cnc(Cl)cc1S(C)(=O)=O + hydrogen chloride, Cl: chlorination of the aromatic ring; -29.8
CCc1cnccc1S(C)(=O)=O + chlorine, ClCl → CS(=O)(=O)c1ccncc1CCCl + hydrogen chloride, Cl: chlorination of a saturated carbon; -28.4
CC(C)(C)C=NC(=O)CCCl + methane, C → CC(C)(C)C=NC=O + CCCCl: exchange of groups with methane; 11.3
CC(C)(C)C=NC(=O)CCCl + water, O → CC(C)(C)C=NC(=O)CCO + hydrogen chloride, Cl: exchange of chlorine for hydroxyl; 4.1
NCNC(=O)CBr + methane, C → bromoethane, CCBr + NCNC=O: exchange of groups with methane; 7.1
NCNC(=O)CBr + hydrogen chloride, Cl → NCNC(=O)CCl + hydrogen bromide, Br: exchange of bromine for chlorine; 2.0
NS(=O)(=O)c1ccc(OC(F)(F)F)cn1 + nitric acid, O[N+](=O)[O-] → NS(=O)(=O)c1ncc(OC(F)(F)F)cc1[N+](=O)[O-] + water, O: nitration of the aromatic ring with nitric acid; -17.9
NS(=O)(=O)c1ccc(OC(F)(F)F)cn1 + nitric acid, O[N+](=O)[O-] → NS(=O)(=O)c1cc([N+](=O)[O-])c(OC(F)(F)F)cn1 + water, O: nitration of the aromatic ring with nitric acid; -18.1
CBCC#N + methane, C → CBC + acetonitrile, CC#N: exchange of groups with methane; 2.6
COC(=O)CP(=O)(OC)OC + water, O → methanol, CO + COP(=O)(CC(=O)O)OC: hydrolysis of the C(=O)-O bond; 4.8
COC(=O)CP(=O)(OC)OC + methane, C → methyl acetate, COC(C)=O + COP(C)(=O)OC: exchange of groups with methane; 0.0